**Computed conformers (gas phase, atoms numbered as in the SMILES, hydrogens last, from a machine-learned potential, ±0.004 eV)**

**N#CC[SiH2]Cc1ccc(C#N)cc1**

| conformer | shape | energy above the lowest (eV) |
| --- | --- | --- |
| 1 | C2-C3-Si4-C5 -52°; C3-Si4-C5-C6 -53°; Si4-C5-C6-C7 98° | 0.000 |
| 2 | C2-C3-Si4-C5 -54°; C3-Si4-C5-C6 179°; Si4-C5-C6-C7 -89° | 0.068 |
| 3 | C2-C3-Si4-C5 -177°; C3-Si4-C5-C6 -55°; Si4-C5-C6-C7 98° | 0.089 |
| 4 | C2-C3-Si4-C5 72°; C3-Si4-C5-C6 -51°; Si4-C5-C6-C7 102° | 0.093 |
| 5 | C2-C3-Si4-C5 -180°; C3-Si4-C5-C6 -180°; Si4-C5-C6-C7 89° | 0.115 |

**O=C(Nc1conn1)[C@@H](CCl)c1nnsn1**

| conformer | shape | energy above the lowest (eV) |
| --- | --- | --- |
| 1 | O1-C2-N3-C4 -1°; C2-N3-C4-C5 1°; O1-C2-C9-C10 2°; C2-C9-C10-Cl11 -168°; C2-C9-C12-N13 76°; hydrogen bond N3-H···N13 2.26 Å | 0.000 |
| 2 | O1-C2-N3-C4 -1°; C2-N3-C4-C5 1°; O1-C2-C9-C10 62°; C2-C9-C10-Cl11 69°; C2-C9-C12-N13 165°; hydrogen bond N3-H···N16 1.97 Å | 0.003 |
| 3 | O1-C2-N3-C4 1°; C2-N3-C4-C5 0°; O1-C2-C9-C10 94°; C2-C9-C10-Cl11 -173°; C2-C9-C12-N13 -61°; hydrogen bond N3-H···N13 2.09 Å | 0.011 |
| 4 | O1-C2-N3-C4 1°; C2-N3-C4-C5 0°; O1-C2-C9-C10 89°; C2-C9-C10-Cl11 -173°; C2-C9-C12-N13 119°; hydrogen bond N3-H···N16 2.13 Å | 0.038 |
| 5 | O1-C2-N3-C4 -3°; C2-N3-C4-C5 4°; O1-C2-C9-C10 -18°; C2-C9-C10-Cl11 -73°; C2-C9-C12-N13 75° | 0.045 |

**N#CCC(=O)/N=C\F**

| conformer | shape | energy above the lowest (eV) |
| --- | --- | --- |
| 1 | C2-C3-C4-O5 146°; C3-C4-N6-C7 99° | 0.000 |
| 2 | C2-C3-C4-O5 0°; C3-C4-N6-C7 97° | 0.056 |

**COC(=O)CNS(=O)(=O)c1cccc(O)c1**

| conformer | shape | energy above the lowest (eV) |
| --- | --- | --- |
| 1 | C1-O2-C3-O4 1°; O2-C3-C5-N6 156°; C3-C5-N6-S7 -89°; C5-N6-S7-O8 -53°; N6-S7-C10-C11 87° | 0.000 |
| 2 | C1-O2-C3-O4 -3°; O2-C3-C5-N6 -32°; C3-C5-N6-S7 -83°; C5-N6-S7-O8 -178°; N6-S7-C10-C11 93° | 0.021 |
| 3 | C1-O2-C3-O4 -4°; O2-C3-C5-N6 -25°; C3-C5-N6-S7 -86°; C5-N6-S7-O8 179°; N6-S7-C10-C11 -87° | 0.043 |
| 4 | C1-O2-C3-O4 1°; O2-C3-C5-N6 -172°; C3-C5-N6-S7 -153°; C5-N6-S7-O8 157°; N6-S7-C10-C11 -82° | 0.113 |
| 5 | C1-O2-C3-O4 1°; O2-C3-C5-N6 161°; C3-C5-N6-S7 -84°; C5-N6-S7-O8 25°; N6-S7-C10-C11 -73° | 0.128 |